**Computed vibrations of OCC[C@@H]1CC[C@H]1c1ccc(F)cc1, C12H15FO (isolated molecules, harmonic)**

Harmonic vibrations (cm^-1): 42, 52, 60, 116, 131, 157, 200, 257, 273, 335, 372, 381, 412, 424, 429, 489, 536, 548, 605, 645, 725, 736, 803, 832, 834, 850, 864, 904, 927, 942, 963, 970, 978, 983, 1033, 1038, 1089, 1102, 1106, 1131, 1142, 1178, 1192, 1218, 1232, 1246, 1253, 1261, 1268, 1276, 1298, 1313, 1323, 1344, 1383, 1398, 1414, 1420, 1453, 1474, 1489, 1509, 1512, 1552, 1639, 1657, 3005, 3016, 3024, 3052, 3058, 3063, 3067, 3097, 3116, 3129, 3180, 3182, 3214, 3216, 3812
Zero-point energy: 645.7 kJ/mol
Entropy at 298.15 K (vibrations below 60 cm^-1 counted as 60): 472.7 J/(mol K)
Rotational constants (GHz): 1.156, 0.421, 0.356